Tautomeric equilibria, calculated (isolated molecules, 298.15 K, ±1.4 kJ/mol):

tautomer A,tautomer B,ΔH (A to B) (kJ/mol),ΔG (A to B) (kJ/mol)
C#CNC(O)=NF,C#CNC(=O)NF,-19,-19
C#CN=C(O)NF,C#CNC(=O)NF,-34,-36